Computed bond dissociation enthalpies of COP(=O)(CC(F)F)OC (isolated molecules, 298.15 K, ±0.5 kcal/mol):

bond: radicals formed | bond dissociation enthalpy (kcal/mol)
- C-O: [CH3] + COP([O])(=O)CC(F)F | 91.3
- O-P: C[O] + CO[P](=O)CC(F)F | 110.0
- C-P: CO[P](=O)OC + [CH2]C(F)F | 92.2
- C-C: [CH2]P(=O)(OC)OC + F[CH]F | 94.3
- C-F: COP(=O)(C[CH]F)OC + [F] | 119.9
- C-H: [CH2]OP(=O)(CC(F)F)OC + [H] | 99.8
- C-H: COP(=O)([CH]C(F)F)OC + [H] | 101.6
- C-H: COP(=O)(C[C](F)F)OC + [H] | 101.8